# Calculated proton affinities (gas phase, 298.15 K, from a machine-learned potential, ±3 kJ/mol)

## CP(C)CCS(=O)(=O)C1CC(CCO)c2cnoc21

ion formed: atom | proton affinity (kJ/mol)
- C[PH+](C)CCS(=O)(=O)C1CC(CCO)c2cnoc21: P | 965.4
- CP(C)CCS(=O)(=O)C1CC(CCO)c2c[nH+]oc21: N | 892.3
- CP(C)CCS(=O)(=O)C1CC(CC[OH2+])c2cnoc21: O | 891.6
- CP(C)CCS(=O)(=[OH+])C1CC(CCO)c2cnoc21: O | 867.2

## CP(C)CN(CO)C1COC1

- C[PH+](C)CN(CO)C1COC1: P | 961.6
- CP(C)C[NH+](CO)C1COC1: N | 934.4
- CP(C)CN(CO)C1C[OH+]C1: O | 876.1

## CP(C)CN(c1ccc(N=Nc2ccccn2)s1)C1CCCS1

- CP(C)CN(c1ccc(N=Nc2cccc[nH+]2)s1)C1CCCS1: N | 1055.0
- C[PH+](C)CN(c1ccc(N=Nc2ccccn2)s1)C1CCCS1: P | 966.6
- CP(C)C[NH+](c1ccc(N=Nc2ccccn2)s1)C1CCCS1: N | 960.3

## CP(C)CN(c1cccnc1)C(C)(Br)C1CCC([N+](=O)[O-])C1

- C[PH+](C)CN(c1cccnc1)C(C)(Br)C1CCC([N+](=O)[O-])C1: P | 966.0
- CP(C)CN(c1ccc[nH+]c1)C(C)(Br)C1CCC([N+](=O)[O-])C1: N | 940.4
- CP(C)C[NH+](c1cccnc1)C(C)(Br)C1CCC([N+](=O)[O-])C1: N | 911.0

## CP(C)COC#CC(=NO)c1nnn[nH]1

- CP(C)COC#CC(=NO)c1[nH]nn[nH+]1: N | 933.0
- C[PH+](C)COC#CC(=NO)c1nnn[nH]1: P | 927.2
- CP(C)COC#CC(=[NH+]O)c1nnn[nH]1: N | 901.6
- CP(C)COC#CC(=NO)c1n[nH+]n[nH]1: N | 896.9
- CP(C)COC#CC(=NO)c1nn[nH+][nH]1: N | 855.3

## CP(C)COC(=O)c1ccccc1

- C[PH+](C)COC(=O)c1ccccc1: P | 955.2
- CP(C)COC(=[OH+])c1ccccc1: O | 857.0
- CP(C)C[OH+]C(=O)c1ccccc1: O | 774.1

## CP(C)COC(=O)c1cnc(C=O)c(S(C)(=O)=O)c1NN

- CP(C)COC(=O)c1c[nH+]c(C=O)c(S(C)(=O)=O)c1NN: N | 959.3
- C[PH+](C)COC(=O)c1cnc(C=O)c(S(C)(=O)=O)c1NN: P | 924.5
- CP(C)COC(=O)c1cnc(C=O)c(S(C)(=O)=O)c1N[NH3+]: N | 902.1
- CP(C)COC(=O)c1cnc(C=O)c(S(C)(=O)=O)c1[NH2+]N: N | 896.8
- CP(C)COC(=O)c1cnc(C=[OH+])c(S(C)(=O)=O)c1NN: O | 864.3
- CP(C)COC(=O)c1cnc(C=O)c(S(C)(=O)=[OH+])c1NN: O | 848.5
- CP(C)COC(=[OH+])c1cnc(C=O)c(S(C)(=O)=O)c1NN: O | 847.8

## CP(C)COC1CCCC1[N+](=O)[O-]

- C[PH+](C)COC1CCCC1[N+](=O)[O-]: P | 959.9
- CP(C)C[OH+]C1CCCC1[N+](=O)[O-]: O | 849.1